A relaxed molecule: computed positions (bohr); atoms in the order of the SMILES, hydrogens last

N#CCc1ccc(C(F)F)cc1:

| atom | x (bohr) | y (bohr) | z (bohr) |
| --- | --- | --- | --- |
| N1 | -5.736 | -5.793 | -0.323 |
| C2 | -3.857 | -5.249 | 0.649 |
| C3 | -1.472 | -4.537 | 1.864 |
| C4 | -0.517 | -2.016 | 0.923 |
| C5 | 1.077 | -1.894 | -1.166 |
| C6 | 1.933 | 0.424 | -2.052 |
| C7 | 1.202 | 2.640 | -0.845 |
| C8 | 2.056 | 5.153 | -1.845 |
| F9 | 4.350 | 4.942 | -2.972 |
| F10 | 2.289 | 6.849 | 0.067 |
| C11 | -0.393 | 2.532 | 1.243 |
| C12 | -1.244 | 0.211 | 2.120 |
| H13 | -1.779 | -4.479 | 3.899 |
| H14 | -0.094 | -6.018 | 1.489 |
| H15 | 1.657 | -3.615 | -2.103 |
| H16 | 3.186 | 0.508 | -3.660 |
| H17 | 0.760 | 5.960 | -3.230 |
| H18 | -0.943 | 4.253 | 2.193 |
| H19 | -2.473 | 0.131 | 3.751 |

Bonds of each atom but hydrogen, with their lengths:
N1: C2 2.184
C2: N1 2.184, C3 2.770
C3: C2 2.770, C4 2.855, H13 2.059, H14 2.057
C4: C3 2.855, C5 2.631, C12 2.631
C5: C4 2.631, C6 2.625, H15 2.044
C6: C5 2.625, C7 2.627, H16 2.040
C7: C6 2.627, C8 2.836, C11 2.630
C8: C7 2.836, F9 2.565, F10 2.566, H17 2.061
F9: C8 2.565
F10: C8 2.566
C11: C7 2.630, C12 2.623, H18 2.041
C12: C4 2.631, C11 2.623, H19 2.044

Angles: N1–C2–C3 179°, C2–C3–C4 112°, C3–C4–C5 120°, C3–C4–C12 120°, C5–C4–C12 119°, C4–C5–C6 120°, C5–C6–C7 120°, C6–C7–C8 120°, C6–C7–C11 120°, C8–C7–C11 120°, C7–C8–F9 111°, C7–C8–F10 110°, F9–C8–F10 107°, C7–C11–C12 120°, C4–C12–C11 120°